Proton affinities, computed (gas phase, 298.15 K, ±0.5 kcal/mol)

OCC(Cl)c1ccccc1

ion formed: atom | proton affinity (kcal/mol)
[OH2+]CC(Cl)c1ccccc1: O | 188.7

C#CC1CCCC(S(C)(=O)=O)N1

C#CC1CCCC(S(C)(=O)=O)[NH2+]1: N | 217.8
C#CC1CCCC(S(C)(=O)=[OH+])N1: O | 199.2

CC(=O)NC1CCCC(C2CC2)C1

CC(=[OH+])NC1CCCC(C2CC2)C1: O | 218.2

CCc1cc(SC)nc(Cc2ccccc2)n1

CCc1cc(SC)nc(Cc2ccccc2)[nH+]1: N | 234.7
CCc1cc(SC)[nH+]c(Cc2ccccc2)n1: N | 229.6
CCc1cc([SH+]C)nc(Cc2ccccc2)n1: S | 196.7

CNC(=O)NOc1ccccc1

CNC(=[OH+])NOc1ccccc1: O | 212.4

Nc1ncc(Cc2ccccc2)cn1

Nc1ncc(Cc2ccccc2)c[nH+]1: N | 224.9
[NH3+]c1ncc(Cc2ccccc2)cn1: N | 208.2

CC(=O)NC=CC[SiH3]

CC(=[OH+])NC=CC[SiH3]: O | 213.5